Calculated electron affinities of radicals (gas phase, 298.15 K, ±0.03 eV)

radical,anion,electron affinity (eV)
O=S(=O)([C]1CCCCNC1)c1cocn1,O=S(=O)(c1cocn1)[C-]1CCCCNC1,2.077
O=S(=O)(c1cocn1)C1CCCC[N]C1,O=S(=O)(c1cocn1)C1CCCC[N-]C1,1.444
O=S(=O)(C1=N[N]C(B(O)O)=N1)c1ncns1,O=S(=O)(c1n[n-]c(B(O)O)n1)c1ncns1,4.985
[O]B(O)c1nc(S(=O)(=O)c2ncns2)n[nH]1,O=S(=O)(c1n[nH]c(B([O-])O)n1)c1ncns1,4.355
O=S(=O)([C]1CCCCC1)c1ncon1,O=S(=O)(c1ncon1)[C-]1CCCCC1,2.362
[O]N=Cc1nnc(S(=O)(=O)C2CCC2)c(Cl)c1F,O=S(=O)(c1nnc(C=N[O-])c(F)c1Cl)C1CCC1,2.847
O=S(=O)([C]1CCC1)c1nnc(C=NO)c(F)c1Cl,O=S(=O)(c1nnc(C=NO)c(F)c1Cl)[C-]1CCC1,2.429
O=S(=O)(C1=NN=N[N]1)C1CCC(S(=O)(=O)c2nccn2CO)NC1,O=S(=O)(c1nnn[n-]1)C1CCC(S(=O)(=O)c2nccn2CO)NC1,5.234
O=S(=O)([C]1CCC(S(=O)(=O)c2nccn2CO)NC1)c1nnn[nH]1,O=S(=O)(c1nnn[nH]1)[C-]1CCC(S(=O)(=O)c2nccn2CO)NC1,3.385
O=S(=O)([C]1CCC(S(=O)(=O)c2nnn[nH]2)CN1)c1nccn1CO,O=S(=O)(c1nccn1CO)[C-]1CCC(S(=O)(=O)c2nnn[nH]2)CN1,2.360
[O]N=Cc1nccnc1CCC(c1ccccc1)[N+](=O)[O-],O=[N+]([O-])C(CCc1nccnc1C=N[O-])c1ccccc1,2.714